Conformers, computed (gas phase, atoms numbered as in the SMILES, hydrogens last, ±0.4 kJ/mol):

CC(=O)[C@H]1NC[C@H]2CCC[C@H]2[C@@H]1C[C@H]1N[C@H]2CSC[C@@H]12

| conformer | shape | energy above the lowest (kJ/mol) |
| --- | --- | --- |
| 1 | C1-C2-C4-N5 73°; C11-C12-C13-C14 179°; C12-C13-C14-N15 79° | 0.0 |
| 2 | C1-C2-C4-N5 74°; C11-C12-C13-C14 177°; C12-C13-C14-N15 77° | 5.5 |
| 3 | C1-C2-C4-N5 49°; C11-C12-C13-C14 -64°; C12-C13-C14-N15 70° | 7.6 |
| 4 | C1-C2-C4-N5 -167°; C11-C12-C13-C14 74°; C12-C13-C14-N15 61° | 13.3 |
| 5 | C1-C2-C4-N5 -179°; C11-C12-C13-C14 -56°; C12-C13-C14-N15 85° | 13.7 |

CC(=O)[C@H]1NC[C@H]2CCC[C@H]2[C@@H]1C[C@@H]1N[C@H]2CSC[C@@H]21

| conformer | shape | energy above the lowest (kJ/mol) |
| --- | --- | --- |
| 1 | C1-C2-C4-N5 -40°; C11-C12-C13-C14 -65°; C12-C13-C14-N15 -90°; hydrogen bond N15-H···O3 2.09 Å | 0.0 |
| 2 | C1-C2-C4-N5 -43°; C11-C12-C13-C14 144°; C12-C13-C14-N15 -66° | 1.9 |
| 3 | C1-C2-C4-N5 156°; C11-C12-C13-C14 61°; C12-C13-C14-N15 169° | 3.9 |
| 4 | C1-C2-C4-N5 130°; C11-C12-C13-C14 80°; C12-C13-C14-N15 170°; hydrogen bond N5-H···O3 2.26 Å | 3.9 |
| 5 | C1-C2-C4-N5 19°; C11-C12-C13-C14 -175°; C12-C13-C14-N15 -47° | 4.9 |

CC(=O)[C@H]1NC[C@H]2NCNC[C@@H]2S1

| conformer | shape | energy above the lowest (kJ/mol) |
| --- | --- | --- |
| 1 | C1-C2-C4-N5 -177°; C2 on C4 axial; N8 on C7 equatorial; C11 on C12 equatorial; C6 on C7 equatorial; S13 on C12 equatorial | 0.0 |
| 2 | C1-C2-C4-N5 156°; C2 on C4 axial; N8 on C7 equatorial; C11 on C12 equatorial; C6 on C7 equatorial; S13 on C12 equatorial | 0.8 |
| 3 | C1-C2-C4-N5 157°; hydrogen bond N5-H···O3 2.14 Å | 1.7 |
| 4 | C1-C2-C4-N5 -33° | 13.4 |

CC(=O)[C@H]1NCC[C@H]1N(C)[C@H]1CC[C@H](C(F)F)N[C@H]1Cl

| conformer | shape | energy above the lowest (kJ/mol) |
| --- | --- | --- |
| 1 | C1-C2-C4-N5 -14°; C7-C8-N9-C10 30°; C8-N9-C11-C12 -46°; C13-C14-C15-F16 55°; N9 on C11 equatorial; C15 on C14 equatorial; Cl20 on C19 axial | 0.0 |
| 2 | C1-C2-C4-N5 -42°; C7-C8-N9-C10 -7°; C8-N9-C11-C12 -40°; C13-C14-C15-F16 -62°; N9 on C11 equatorial; C15 on C14 equatorial; Cl20 on C19 axial | 4.4 |
| 3 | C1-C2-C4-N5 -10°; C7-C8-N9-C10 32°; C8-N9-C11-C12 121°; C13-C14-C15-F16 172°; N9 on C11 equatorial; C15 on C14 equatorial; Cl20 on C19 axial | 11.7 |
| 4 | C1-C2-C4-N5 8°; C7-C8-N9-C10 -140°; C8-N9-C11-C12 125°; C13-C14-C15-F16 55°; N9 on C11 equatorial; C15 on C14 equatorial; Cl20 on C19 axial | 11.8 |

CC(=O)[C@H]1NCC[C@H]1N(C)[C@@H]1CC[C@@H](C(F)F)N[C@H]1Cl

| conformer | shape | energy above the lowest (kJ/mol) |
| --- | --- | --- |
| 1 | C1-C2-C4-N5 -46°; C7-C8-N9-C10 -53°; C8-N9-C11-C12 -157°; C13-C14-C15-F16 179° | 0.0 |
| 2 | C1-C2-C4-N5 -18°; C7-C8-N9-C10 -152°; C8-N9-C11-C12 -82°; C13-C14-C15-F16 -63°; N9 on C11 equatorial; C15 on C14 equatorial; Cl20 on C19 equatorial | 7.3 |
| 3 | C1-C2-C4-N5 -38°; C7-C8-N9-C10 -1°; C8-N9-C11-C12 64°; C13-C14-C15-F16 180° | 8.6 |
| 4 | C1-C2-C4-N5 147°; C7-C8-N9-C10 26°; C8-N9-C11-C12 59°; C13-C14-C15-F16 179° | 12.3 |
| 5 | C1-C2-C4-N5 151°; C7-C8-N9-C10 -171°; C8-N9-C11-C12 -67°; C13-C14-C15-F16 -57°; N9 on C11 equatorial; C15 on C14 equatorial; Cl20 on C19 equatorial | 14.2 |

CC(=O)[C@H]1NCC[C@H]1N(CNN)c1ccco1

| conformer | shape | energy above the lowest (kJ/mol) |
| --- | --- | --- |
| 1 | C1-C2-C4-N5 176°; C7-C8-N9-C10 -94°; C8-N9-C10-N11 -158°; N9-C10-N11-N12 59°; C10-N11-N12-H31 -82° | 0.0 |
| 2 | C1-C2-C4-N5 21°; C7-C8-N9-C10 -152°; C8-N9-C10-N11 142°; N9-C10-N11-N12 -52°; C10-N11-N12-H31 29° | 1.0 |
| 3 | C1-C2-C4-N5 157°; C7-C8-N9-C10 51°; C8-N9-C10-N11 -89°; N9-C10-N11-N12 -50°; C10-N11-N12-H31 31°; hydrogen bond N5-H···O3 2.20 Å | 1.9 |
| 4 | C1-C2-C4-N5 0°; C7-C8-N9-C10 -123°; C8-N9-C10-N11 -83°; N9-C10-N11-N12 -73°; C10-N11-N12-H31 87°; hydrogen bond N12-H···O3 2.20 Å | 4.4 |
| 5 | C1-C2-C4-N5 -59°; C7-C8-N9-C10 -61°; C8-N9-C10-N11 94°; N9-C10-N11-N12 53°; C10-N11-N12-H31 86° | 10.7 |